A molecule relaxed and distorted: calculated positions (Å); atoms in the order of the SMILES, hydrogens last

C[C@@H](N)[Si](C)(C)C:

Relaxed:
atom x y z
C1 1.72 -1.34 -0.52
C2 1.28 -0.01 0.07
N3 1.76 1.08 -0.80
Si4 -0.61 0.12 0.21
C5 -1.20 -1.11 1.48
C6 -1.05 1.85 0.76
C7 -1.38 -0.24 -1.45
H8 2.81 -1.39 -0.59
H9 1.39 -2.18 0.09
H10 1.32 -1.46 -1.53
H11 1.69 0.06 1.09
H12 2.77 1.02 -0.90
H13 1.56 1.98 -0.39
H14 -0.72 -0.94 2.45
H15 -2.28 -1.03 1.63
H16 -0.99 -2.14 1.18
H17 -0.57 2.11 1.70
H18 -2.13 1.95 0.90
H19 -0.75 2.59 0.01
H20 -1.21 -1.27 -1.76
H21 -0.96 0.42 -2.22
H22 -2.46 -0.07 -1.42

0.63 eV higher:
atom x y z
C1 1.70 -1.37 -0.48
C2 1.31 -0.02 0.08
N3 1.67 1.13 -0.84
Si4 -0.65 0.11 0.23
C5 -1.24 -1.11 1.49
C6 -1.05 1.87 0.78
C7 -1.37 -0.24 -1.42
H8 2.75 -1.44 -0.61
H9 1.36 -2.21 0.05
H10 1.27 -1.50 -1.51
H11 1.64 0.06 1.06
H12 2.71 1.06 -0.91
H13 1.63 1.99 -0.38
H14 -0.73 -0.93 2.40
H15 -2.28 -1.05 1.65
H16 -1.02 -2.13 1.17
H17 -0.56 2.15 1.73
H18 -2.16 1.94 0.86
H19 -0.74 2.64 -0.01
H20 -1.20 -1.25 -1.76
H21 -0.97 0.40 -2.25
H22 -2.50 -0.11 -1.42